# Conformers of CC(=O)C[C@H](N)CS(C)(=O)=O, calculated (isolated molecules, atoms numbered as in the SMILES, hydrogens last, from a machine-learned potential, ±0.004 eV)

conformer: shape | ΔE (eV)
1: C1-C2-C4-C5 161°; C2-C4-C5-N6 71°; C4-C5-N6-H18 174°; C4-C5-C7-S8 -55°; C5-C7-S8-C9 -170°; hydrogen bond N6-H···O3 2.30 Å | 0.000
2: C1-C2-C4-C5 179°; C2-C4-C5-N6 -164°; C4-C5-N6-H18 179°; C4-C5-C7-S8 -160°; C5-C7-S8-C9 75°; hydrogen bond N6-H···O10 2.25 Å | 0.029
3: C1-C2-C4-C5 175°; C2-C4-C5-N6 -64°; C4-C5-N6-H18 69°; C4-C5-C7-S8 -162°; C5-C7-S8-C9 -175°; hydrogen bond N6-H···O3 2.29 Å; hydrogen bond N6-H···O11 2.22 Å | 0.053
4: C1-C2-C4-C5 176°; C2-C4-C5-N6 -66°; C4-C5-N6-H18 -58°; C4-C5-C7-S8 51°; C5-C7-S8-C9 160°; hydrogen bond N6-H···O11 2.27 Å | 0.060
5: C1-C2-C4-C5 -102°; C2-C4-C5-N6 64°; C4-C5-N6-H18 68°; C4-C5-C7-S8 -162°; C5-C7-S8-C9 -176°; hydrogen bond N6-H···O11 2.18 Å | 0.067